Relaxed molecules, computed positions (Å). Atoms in the order of the SMILES, hydrogens last

| atom | x (Å) | y (Å) | z (Å) |
| --- | --- | --- | --- |
| C1 | 1.458 | 0.381 | 2.367 |
| C2 | 0.767 | -0.755 | 2.364 |
| C3 | -0.195 | -1.143 | 1.283 |
| O4 | -0.180 | -0.175 | 0.250 |
| C5 | -1.377 | 0.137 | -0.313 |
| C6 | -1.494 | 1.208 | -1.095 |
| S7 | -0.168 | 2.361 | -1.337 |
| C8 | 0.562 | 1.531 | -2.757 |
| O9 | -0.789 | 3.607 | -1.841 |
| C10 | 0.181 | -2.482 | 0.670 |
| F11 | 0.188 | -3.432 | 1.635 |
| F12 | -0.756 | -2.838 | -0.244 |
| H13 | 2.134 | 0.607 | 3.177 |
| H14 | 1.355 | 1.104 | 1.570 |
| H15 | 0.870 | -1.474 | 3.165 |
| H16 | -1.203 | -1.249 | 1.695 |
| H17 | -2.197 | -0.542 | -0.119 |
| H18 | -2.425 | 1.467 | -1.578 |
| H19 | 1.400 | 2.143 | -3.086 |
| H20 | 0.905 | 0.546 | -2.446 |
| H21 | -0.189 | 1.461 | -3.541 |
| H22 | 1.153 | -2.462 | 0.179 |

Bonds of each atom but hydrogen, with their lengths:
C1: C2 1.330, H13 1.079, H14 1.081
C2: C1 1.330, C3 1.498, H15 1.081
C3: C2 1.498, O4 1.416, C10 1.520, H16 1.094
O4: C3 1.416, C5 1.359
C5: O4 1.359, C6 1.331, H17 1.082
C6: C5 1.331, S7 1.774, H18 1.080
S7: C6 1.774, C8 1.799, O9 1.481
C8: S7 1.799, H19 1.089, H20 1.088, H21 1.088
O9: S7 1.481
C10: C3 1.520, F11 1.354, F12 1.357, H22 1.089
F11: C10 1.354
F12: C10 1.357

Double bonds: C1=C2, C5=C6, S7=O9

SMILES: C=C[C@@H](O/C=C\[S@@](C)=O)C(F)F

| atom | x (Å) | y (Å) | z (Å) |
| --- | --- | --- | --- |
| C1 | 1.386 | 1.999 | 1.524 |
| C2 | 0.685 | 0.923 | 1.865 |
| C3 | -0.144 | 0.096 | 0.935 |
| O4 | -0.008 | 0.616 | -0.396 |
| C5 | -1.030 | 0.373 | -1.239 |
| O6 | -2.054 | -0.176 | -0.933 |
| C7 | -0.700 | 0.878 | -2.617 |
| S8 | 0.512 | -0.197 | -3.432 |
| C9 | 0.311 | -1.341 | 0.944 |
| C10 | -0.654 | -2.434 | 0.872 |
| O11 | -0.048 | -2.059 | 2.120 |
| H12 | 1.964 | 2.536 | 2.262 |
| H13 | 1.396 | 2.368 | 0.509 |
| H14 | 0.685 | 0.562 | 2.887 |
| H15 | -1.194 | 0.128 | 1.227 |
| H16 | -1.599 | 0.839 | -3.223 |
| H17 | -0.325 | 1.897 | -2.574 |
| H18 | 1.524 | 0.086 | -2.604 |
| H19 | 1.329 | -1.503 | 0.602 |
| H20 | -0.335 | -3.395 | 0.490 |
| H21 | -1.703 | -2.193 | 0.780 |

Bonds of each atom but hydrogen, with their lengths:
C1: C2 1.329, H12 1.080, H13 1.080
C2: C1 1.329, C3 1.495, H14 1.084
C3: C2 1.495, O4 1.435, C9 1.507, H15 1.090
O4: C3 1.435, C5 1.347
C5: O4 1.347, O6 1.202, C7 1.504
O6: C5 1.202
C7: C5 1.504, S8 1.814, H16 1.085, H17 1.087
S8: C7 1.814, H18 1.338
C9: C3 1.507, C10 1.460, O11 1.424, H19 1.086
C10: C9 1.460, O11 1.437, H20 1.082, H21 1.080
O11: C9 1.424, C10 1.437

Double bonds: C1=C2, C5=O6

SMILES: C=C[C@@H](OC(=O)CS)[C@@H]1CO1